## Computed geometry and vibrations (gas phase, Å, at the energy minimum)

### CC(C)[C@H]1C=C[C@@H](N)C=C1, C9H15N

Vibrational wavenumbers, cm⁻¹: 38, 70, 170, 195, 230, 249, 271, 302, 316, 332, 402, 453, 518, 552, 578, 635, 739, 748, 838, 852, 897, 903, 934, 954, 975, 996, 999, 1003, 1029, 1075, 1111, 1124, 1160, 1187, 1191, 1210, 1222, 1280, 1325, 1361, 1372, 1386, 1402, 1407, 1422, 1426, 1453, 1494, 1498, 1512, 1518, 1653, 1684, 1730, 2984, 3016, 3016, 3031, 3033, 3104, 3107, 3109, 3114, 3142, 3145, 3168, 3179, 3478, 3568
Zero-point energy: 6.111 eV
Entropy at 298.15 K (vibrations below 60 cm^-1 counted as 60): 413.9 J/(mol K)
Rotational constants (GHz): 2.436, 0.873, 0.860

25
CC(C)[C@H]1C=C[C@@H](N)C=C1
H -0.2977 2.7070 -1.3566
C 0.9661 2.5027 1.0697
H -2.3298 -0.0515 1.0834
H -0.0855 0.3160 2.1774
C -1.4618 -1.6589 0.0707
H -2.4167 -2.1152 -0.1574
H 0.8528 3.5422 0.7624
H -1.0312 1.1011 -1.3909
H 1.9412 -2.1802 -0.3408
H 0.7252 1.2702 -1.3945
H -1.1186 2.0948 0.8911
H 0.3740 -3.0265 -2.3015
H 1.9256 2.1528 0.6877
C 1.0708 -0.5427 0.6313
H 2.0376 -0.1177 0.8731
C -0.1819 1.6584 0.5298
N -0.3974 -2.4905 -1.9226
H -0.2558 -3.3928 -0.0784
C -0.1407 0.2133 1.0860
C 1.0192 -1.6924 -0.0429
C -0.2011 1.6841 -0.9930
C -0.2547 -2.3678 -0.4621
C -1.4067 -0.5152 0.7524
H 1.0031 2.4746 2.1592
H -0.3361 -1.5656 -2.3333

### CC(C)[C@H]1C=C[C@@H]([S@@](C)=O)C=C1, C10H16OS

Vibrational wavenumbers, cm⁻¹: 55, 70, 79, 136, 164, 197, 214, 239, 245, 261, 275, 312, 341, 363, 398, 433, 512, 537, 558, 585, 681, 704, 747, 807, 853, 896, 907, 933, 947, 960, 973, 976, 1000, 1006, 1012, 1034, 1095, 1108, 1122, 1159, 1186, 1208, 1216, 1230, 1284, 1322, 1327, 1344, 1373, 1390, 1407, 1416, 1423, 1446, 1450, 1464, 1494, 1499, 1513, 1517, 1675, 1723, 2972, 3017, 3018, 3030, 3033, 3048, 3103, 3108, 3111, 3117, 3148, 3155, 3156, 3161, 3176, 3186
Zero-point energy: 6.530 eV
Entropy at 298.15 K (vibrations below 60 cm^-1 counted as 60): 470.2 J/(mol K)
Rotational constants (GHz): 1.749, 0.474, 0.455

28
CC(C)[C@H]1C=C[C@@H]([S@@](C)=O)C=C1
C 0.3195 1.8121 -0.8713
H 1.3289 2.1612 -1.1107
H 0.6048 -0.0818 -1.8981
C 1.3751 -1.0002 1.2061
H -0.6296 -3.6487 -1.1636
O 0.8465 -4.0107 1.3212
H -1.7718 1.3112 0.9656
H -1.6534 2.7178 -0.7841
C 0.0872 -1.4885 1.7723
C -0.3742 -2.7352 -0.6330
C -0.9033 0.6685 1.0412
H 2.2133 -1.6832 1.2550
H -0.3617 3.7558 -0.1736
H 0.6140 -2.3874 -0.9256
H 0.2100 -1.7419 2.8310
H 2.4721 0.5084 0.2670
H -1.1267 -1.9688 -0.8092
H -0.5514 3.4953 -1.9082
H -2.0226 -0.8586 1.9428
S -0.3477 -3.1566 1.1091
C -0.0785 0.7667 -1.9043
C 0.4037 1.2221 0.5554
C -0.6148 3.0146 -0.9324
H -0.0771 1.1977 -2.9051
H 0.6647 2.0683 1.2059
C -1.0488 -0.5397 1.5899
C 1.5059 0.2095 0.6594
H -1.0838 0.3920 -1.7029